**Reaction energies, computed (gas phase, 298.15 K, ±2 to 5 kJ/mol)**

reaction                                                                                                                                   type                                                 ΔH (kJ/mol)  ΔG (kJ/mol)
NC(O)(C=NO)c1cc([N+](=O)[O-])cnn1 + chlorine (ClCl) ⇌ NC(O)(C=NO)c1cc([N+](=O)[O-])c(Cl)nn1 + hydrogen chloride (Cl)                       chlorination of the aromatic ring                    -96.2        -93.8
NC(O)(C=NO)c1cc([N+](=O)[O-])cnn1 + 3 hydrogen ([H][H]) ⇌ Nc1cnnc(C(N)(O)C=NO)c1 + 2 water (O)                                             reduction of the nitro group with hydrogen           -494.3       -480.4
NC(O)(C=NO)c1cc([N+](=O)[O-])cnn1 + chlorine (ClCl) ⇌ NC(O)(C=NO)c1nncc([N+](=O)[O-])c1Cl + hydrogen chloride (Cl)                         chlorination of the aromatic ring                    -74.7        -71.6
NC(O)(C=NO)c1cc([N+](=O)[O-])cnn1 + methane (C) ⇌ CC=NO + NC(O)c1cc([N+](=O)[O-])cnn1                                                      exchange of groups with methane                      14.4         3.7
NC(O)(C=NO)c1cc([N+](=O)[O-])cnn1 + methane (C) ⇌ C=NO + CC(N)(O)c1cc([N+](=O)[O-])cnn1                                                    exchange of groups with methane                      12.3         4.8
NC(O)(C=NO)c1cc([N+](=O)[O-])cnn1 + nitric acid (O[N+](=O)[O-]) ⇌ NC(O)(C=NO)c1cc([N+](=O)[O-])c([N+](=O)[O-])nn1 + water (O)              nitration of the aromatic ring with nitric acid      -64.2        -57.8
NC(O)(C=NO)c1cc([N+](=O)[O-])cnn1 + hydrogen ([H][H]) ⇌ NC(O)(CNO)c1cc([N+](=O)[O-])cnn1                                                   hydrogenation of the C=N bond                        -77.8        -39.2
NC(O)(C=NO)c1cc([N+](=O)[O-])cnn1 + nitric acid (O[N+](=O)[O-]) ⇌ NC(O)(C=NO)c1nncc([N+](=O)[O-])c1[N+](=O)[O-] + water (O)                nitration of the aromatic ring with nitric acid      -56.3        -47.5
NC(O)(OCC(F)(F)F)c1ocnc1Oc1nnsn1 + chlorine (ClCl) ⇌ NC(O)(OC(Cl)C(F)(F)F)c1ocnc1Oc1nnsn1 + hydrogen chloride (Cl)                         chlorination of a saturated carbon                   -126.5       -121.1
NC(O)(OCC(F)(F)F)c1ocnc1Oc1nnsn1 + methane (C) ⇌ CC(F)(F)F + COC(N)(O)c1ocnc1Oc1nnsn1                                                      exchange of groups with methane                      5.2          -5.7
NC(O)(OCC(F)(F)F)c1ocnc1Oc1nnsn1 + methane (C) ⇌ Cc1ocnc1Oc1nnsn1 + NC(O)OCC(F)(F)F                                                        exchange of groups with methane                      9.6          -9.4
NC(O)(OCC(F)(F)F)c1ocnc1Oc1nnsn1 + nitric acid (O[N+](=O)[O-]) ⇌ NC(O)(OCC(F)(F)F)c1oc([N+](=O)[O-])nc1Oc1nnsn1 + water (O)                nitration of the aromatic ring with nitric acid      -68.9        -64.3
NC(O)(OCC(F)(F)F)c1ocnc1Oc1nnsn1 + chlorine (ClCl) ⇌ NC(O)(OCC(F)(F)F)c1oc(Cl)nc1Oc1nnsn1 + hydrogen chloride (Cl)                         chlorination of the aromatic ring                    -115.6       -111.6
NC(O)c1c[nH]nn1 + chlorine (ClCl) ⇌ NC(O)(Cl)c1c[nH]nn1 + hydrogen chloride (Cl)                                                           chlorination of a saturated carbon                   -131.6       -129.1
NC(O)c1c[nH]nn1 + chlorine (ClCl) ⇌ NC(O)c1nn[nH]c1Cl + hydrogen chloride (Cl)                                                             chlorination of the aromatic ring                    -96.4        -94.5
NC(O)c1c[nH]nn1 + nitric acid (O[N+](=O)[O-]) ⇌ NC(O)c1nn[nH]c1[N+](=O)[O-] + water (O)                                                    nitration of the aromatic ring with nitric acid      -88.3        -82.4
NC(O)c1c[nH]nn1 + methane (C) ⇌ Cc1c[nH]nn1 + NCO                                                                                          exchange of groups with methane                      29.1         17.3
NC(O)c1c[nH]nn1 ⇌ NC(=O)c1c[nH]nn1 + hydrogen ([H][H])                                                                                     loss of hydrogen from the alcohol                    -4.2         -41.0
NC(O)c1cn(C(=O)NC(=O)c2ncc[nH]2)nn1 + methane (C) ⇌ Cc1cn(C(=O)NC(=O)c2ncc[nH]2)nn1 + NCO                                                  exchange of groups with methane                      24.8         12.0
NC(O)c1cn(C(=O)NC(=O)c2ncc[nH]2)nn1 + nitric acid (O[N+](=O)[O-]) ⇌ NC(O)c1cn(C(=O)NC(=O)c2nc([N+](=O)[O-])c[nH]2)nn1 + water (O)          nitration of the aromatic ring with nitric acid      -106.2       -99.1
NC(O)c1cn(C(=O)NC(=O)c2ncc[nH]2)nn1 ⇌ NC(=O)c1cn(C(=O)NC(=O)c2ncc[nH]2)nn1 + hydrogen ([H][H])                                             loss of hydrogen from the alcohol                    -1.0         -38.0
NC(O)c1cn(C(=O)NC(=O)c2ncc[nH]2)nn1 + chlorine (ClCl) ⇌ NC(O)(Cl)c1cn(C(=O)NC(=O)c2ncc[nH]2)nn1 + hydrogen chloride (Cl)                   chlorination of a saturated carbon                   -133.0       -128.7
NC(O)c1cn(C(=O)NC(=O)c2ncc[nH]2)nn1 + water (O) ⇌ NC(=O)c1ncc[nH]1 + NC(O)c1cn(C(=O)O)nn1                                                  hydrolysis of the C(=O)-N bond                       -9.5         -18.5
NC(O)c1cn(C(=O)NC(=O)c2ncc[nH]2)nn1 + chlorine (ClCl) ⇌ NC(O)c1nnn(C(=O)NC(=O)c2ncc[nH]2)c1Cl + hydrogen chloride (Cl)                     chlorination of the aromatic ring                    -82.8        -80.7
NC(O)c1cn(C(=O)NC(=O)c2ncc[nH]2)nn1 + water (O) ⇌ NC(=O)n1cc(C(N)O)nn1 + O=C(O)c1ncc[nH]1                                                  hydrolysis of the C(=O)-N bond                       -19.6        -28.0
NC(O)c1cn(C(=O)NC(=O)c2ncc[nH]2)nn1 + methane (C) ⇌ Cc1ncc[nH]1 + NC(O)c1cn(C(=O)NC=O)nn1                                                  exchange of groups with methane                      40.1         25.7
NC(O)c1cncnn1 + chlorine (ClCl) ⇌ NC(O)c1cnc(Cl)nn1 + hydrogen chloride (Cl)                                                               chlorination of the aromatic ring                    -117.1       -115.1
NC(O)c1cncnn1 ⇌ NC(=O)c1cncnn1 + hydrogen ([H][H])                                                                                         loss of hydrogen from the alcohol                    2.7          -34.2
NC(O)c1cncnn1 + chlorine (ClCl) ⇌ NC(O)(Cl)c1cncnn1 + hydrogen chloride (Cl)                                                               chlorination of a saturated carbon                   -134.6       -131.5
NC(O)c1cncnn1 + methane (C) ⇌ Cc1cncnn1 + NCO                                                                                              exchange of groups with methane                      28.7         15.8
NC(O)c1cncnn1 + chlorine (ClCl) ⇌ NC(O)c1nncnc1Cl + hydrogen chloride (Cl)                                                                 chlorination of the aromatic ring                    -120.0       -117.8
NC(O)c1cncnn1 + nitric acid (O[N+](=O)[O-]) ⇌ NC(O)c1nncnc1[N+](=O)[O-] + water (O)                                                        nitration of the aromatic ring with nitric acid      -92.9        -87.2
NC(O)c1cncnn1 + nitric acid (O[N+](=O)[O-]) ⇌ NC(O)c1cnc([N+](=O)[O-])nn1 + water (O)                                                      nitration of the aromatic ring with nitric acid      -89.5        -85.2
NC(OC(=O)n1cnnc1)c1n[nH]c2c1ccc1cccnc12 + chlorine (ClCl) ⇌ NC(OC(=O)n1cnnc1)c1n[nH]c2c1ccc1ccc(Cl)nc12 + hydrogen chloride (Cl)           chlorination of the aromatic ring                    -126.9       -123.3
NC(OC(=O)n1cnnc1)c1n[nH]c2c1ccc1cccnc12 + nitric acid (O[N+](=O)[O-]) ⇌ NC(OC(=O)n1cnnc1[N+](=O)[O-])c1n[nH]c2c1ccc1cccnc12 + water (O)    nitration of the aromatic ring with nitric acid      -63.1        -54.9
NC(OC(=O)n1cnnc1)c1n[nH]c2c1ccc1cccnc12 + methane (C) ⇌ Cc1n[nH]c2c1ccc1cccnc12 + NCOC(=O)n1cnnc1                                          exchange of groups with methane                      22.8         5.4
NC(OC(=O)n1cnnc1)c1n[nH]c2c1ccc1cccnc12 + chlorine (ClCl) ⇌ NC(Cl)(OC(=O)n1cnnc1)c1n[nH]c2c1ccc1cccnc12 + hydrogen chloride (Cl)           chlorination of a saturated carbon                   -109.5       -103.8
NC(OC(=O)n1cnnc1)c1n[nH]c2c1ccc1cccnc12 + water (O) ⇌ NC(O)c1n[nH]c2c1ccc1cccnc12 + O=C(O)n1cnnc1                                          hydrolysis of the C(=O)-O bond                       16.4         6.2
NC(OC(=O)n1cnnc1)c1n[nH]c2c1ccc1cccnc12 + chlorine (ClCl) ⇌ NC(OC(=O)n1cnnc1)c1n[nH]c2c1ccc1cc(Cl)cnc12 + hydrogen chloride (Cl)           chlorination of the aromatic ring                    -115.8       -112.4
NC(OC(=O)n1cnnc1)c1n[nH]c2c1ccc1cccnc12 + nitric acid (O[N+](=O)[O-]) ⇌ NC(OC(=O)n1cnnc1)c1n[nH]c2c1cc([N+](=O)[O-])c1cccnc12 + water (O)  nitration of the aromatic ring with nitric acid      -107.8       -100.1
NC(OCCCCl)Sc1ncn[nH]1 + water (O) ⇌ NC(OCCCO)Sc1ncn[nH]1 + hydrogen chloride (Cl)                                                          exchange of chlorine for hydroxyl                    14.3         19.6
NC(OCCCCl)Sc1ncn[nH]1 + chlorine (ClCl) ⇌ NC(OC(Cl)CCCl)Sc1ncn[nH]1 + hydrogen chloride (Cl)                                               chlorination of a saturated carbon                   -134.7       -131.4
NC(OCCCCl)Sc1ncn[nH]1 + chlorine (ClCl) ⇌ NC(OCCCCl)Sc1nc(Cl)n[nH]1 + hydrogen chloride (Cl)                                               chlorination of the aromatic ring                    -111.8       -107.1
NC(OCCCCl)Sc1ncn[nH]1 + nitric acid (O[N+](=O)[O-]) ⇌ NC(OCCCCl)Sc1nc([N+](=O)[O-])n[nH]1 + water (O)                                      nitration of the aromatic ring with nitric acid      -91.9        -84.6
NC(OCCCCl)Sc1ncn[nH]1 + methane (C) ⇌ chloroethane (CCCl) + CCOC(N)Sc1ncn[nH]1                                                             exchange of groups with methane                      12.5         0.0
NC(OCCCCl)Sc1ncn[nH]1 + chlorine (ClCl) ⇌ NC(OCC(Cl)CCl)Sc1ncn[nH]1 + hydrogen chloride (Cl)                                               chlorination of a saturated carbon                   -114.8       -110.6
NC(OCCCCl)Sc1ncn[nH]1 ⇌ C=CCOC(N)Sc1ncn[nH]1 + hydrogen chloride (Cl)                                                                      loss of hydrogen chloride                            70.2         24.1
NC(OCCCCl)Sc1ncn[nH]1 + hydrogen peroxide (OO) ⇌ NC(OCCCCl)S(=O)c1ncn[nH]1 + water (O)                                                     oxidation of the sulfur atom with hydrogen peroxide  -195.8       -190.4